**Tautomers, calculated (gas phase, 298.15 K, ±3 kJ/mol)**

{"tautomer_a": "CC(=O)NC(=Cc1ccc(F)cc1)C1CC1", "tautomer_b": "C=C(O)NC(=Cc1ccc(F)cc1)C1CC1", "delta_h_a_to_b_kj_per_mol": 96, "delta_g_a_to_b_kj_per_mol": 99}
{"tautomer_a": "CC(=O)NC(=Cc1ccc(F)cc1)C1CC1", "tautomer_b": "CC(O)=NC(=Cc1ccc(F)cc1)C1CC1", "delta_h_a_to_b_kj_per_mol": 29, "delta_g_a_to_b_kj_per_mol": 32}
{"tautomer_a": "CC(=O)NC(=Cc1ccc(F)cc1)C1CC1", "tautomer_b": "CC(=O)N=C(Cc1ccc(F)cc1)C1CC1", "delta_h_a_to_b_kj_per_mol": 6, "delta_g_a_to_b_kj_per_mol": 6}
{"tautomer_a": "CC(=O)NC(=Cc1ccc(F)cc1)C1CC1", "tautomer_b": "C=C(O)N=C(Cc1ccc(F)cc1)C1CC1", "delta_h_a_to_b_kj_per_mol": 84, "delta_g_a_to_b_kj_per_mol": 87}
{"tautomer_a": "CC(C)C1CCC=C1N", "tautomer_b": "CC(C)C1=C(N)CCC1", "delta_h_a_to_b_kj_per_mol": -4, "delta_g_a_to_b_kj_per_mol": -6}
{"tautomer_a": "CC(C)C1CCC=C1N", "tautomer_b": "CC(C)C1CCCC1=N", "delta_h_a_to_b_kj_per_mol": -11, "delta_g_a_to_b_kj_per_mol": -11}